Conformers of N#Cc1ccc(/N=C\C=C/c2cccs2)cc1, calculated (gas phase, atoms numbered as in the SMILES, hydrogens last, machine-learned potential, ±0.4 kJ/mol)

conformer: shape | energy above the lowest (kJ/mol)
- 1: C5-C6-N7-C8 121°; N7-C8-C9-C10 172°; C9-C10-C11-C12 173° | 0.00
- 2: C5-C6-N7-C8 107°; N7-C8-C9-C10 178°; C9-C10-C11-C12 177° | 0.63
- 3: C5-C6-N7-C8 60°; N7-C8-C9-C10 -166°; C9-C10-C11-C12 30° | 0.70
- 4: C5-C6-N7-C8 120°; N7-C8-C9-C10 170°; C9-C10-C11-C12 -31° | 0.79